# Conformers (calculated, gas phase, atoms numbered as in the SMILES, hydrogens last, ±0.4 kJ/mol)

## N=C(CC(=O)O)Cc1ccco1

conformer	shape	relative energy (kJ/mol)
1	N1-C2-C3-C4 -123°; C2-C3-C4-O5 3°; C3-C4-O6-H16 -179°; N1-C2-C7-C8 -140°; C2-C7-C8-C9 -112°	0.00
2	N1-C2-C3-C4 -12°; C2-C3-C4-O5 -169°; C3-C4-O6-H16 -5°; N1-C2-C7-C8 -127°; C2-C7-C8-C9 89°; hydrogen bond O6-H···N1 1.72 Å	0.99
3	N1-C2-C3-C4 -8°; C2-C3-C4-O5 -174°; C3-C4-O6-H16 -2°; N1-C2-C7-C8 113°; C2-C7-C8-C9 -89°; hydrogen bond O6-H···N1 1.72 Å	1.63
4	N1-C2-C3-C4 -123°; C2-C3-C4-O5 11°; C3-C4-O6-H16 -179°; N1-C2-C7-C8 -130°; C2-C7-C8-C9 94°	5.69
5	N1-C2-C3-C4 -19°; C2-C3-C4-O5 41°; C3-C4-O6-H16 -178°; N1-C2-C7-C8 -133°; C2-C7-C8-C9 -122°; hydrogen bond N1-H···O5 2.09 Å	6.42

## CS(=O)(=O)CC(=O)/N=C\c1ccco1

conformer	shape	relative energy (kJ/mol)
1	C1-S2-C5-C6 65°; S2-C5-C6-O7 -30°; C5-C6-N8-C9 -102°; N8-C9-C10-C11 0°	0.00
2	C1-S2-C5-C6 62°; S2-C5-C6-O7 -31°; C5-C6-N8-C9 -95°; N8-C9-C10-C11 -177°	1.67
3	C1-S2-C5-C6 63°; S2-C5-C6-O7 -95°; C5-C6-N8-C9 -113°; N8-C9-C10-C11 173°	3.36

## C=Cc1c[nH]c(C)n1

conformer	shape	relative energy (kJ/mol)
1	C1-C2-C3-C4 180°	0.00
2	C1-C2-C3-C4 1°	5.42

16
C=Cc1c[nH]c(C)n1 conformer 1, 0.00 kJ/mol
C -1.456 2.002 1.756
C -1.190 0.693 1.812
C -0.446 -0.029 0.793
C -0.130 -1.361 0.781
N 0.578 -1.561 -0.382
C 0.663 -0.360 -1.021
C 1.360 -0.183 -2.323
N 0.058 0.583 -0.342
H -1.114 2.596 0.922
H -2.014 2.488 2.542
H -1.538 0.105 2.652
H -0.339 -2.156 1.473
H 0.961 -2.431 -0.702
H 2.413 -0.452 -2.249
H 0.906 -0.794 -3.102
H 1.287 0.861 -2.611

16
C=Cc1c[nH]c(C)n1 conformer 2, 5.42 kJ/mol
C 1.797 2.319 -1.354
C 1.412 1.681 -0.245
C 0.469 0.574 -0.184
C -0.206 -0.071 -1.188
N -0.954 -1.040 -0.562
C -0.714 -0.952 0.776
C -1.353 -1.845 1.779
N 0.139 0.009 1.036
H 2.505 3.132 -1.308
H 1.416 2.049 -2.330
H 1.810 1.979 0.716
H -0.220 0.061 -2.254
H -1.567 -1.694 -1.011
H -2.437 -1.730 1.781
H -1.121 -2.892 1.586
H -0.974 -1.581 2.761

## C#Cc1cccc(/C=C/CCc2ccccc2)c1

conformer	shape	relative energy (kJ/mol)
1	C6-C7-C8-C9 -160°; C8-C9-C10-C11 -101°; C9-C10-C11-C12 65°; C10-C11-C12-C13 -94°	0.00
2	C6-C7-C8-C9 -157°; C8-C9-C10-C11 -98°; C9-C10-C11-C12 65°; C10-C11-C12-C13 -96°	0.15
3	C6-C7-C8-C9 -20°; C8-C9-C10-C11 101°; C9-C10-C11-C12 -64°; C10-C11-C12-C13 -81°	0.16
4	C6-C7-C8-C9 -15°; C8-C9-C10-C11 -121°; C9-C10-C11-C12 -63°; C10-C11-C12-C13 104°	0.28
5	C6-C7-C8-C9 -170°; C8-C9-C10-C11 -115°; C9-C10-C11-C12 -178°; C10-C11-C12-C13 85°	1.60

## C#Cc1cccc(/C=C\CCc2ccccc2)c1

conformer	shape	relative energy (kJ/mol)
1	C6-C7-C8-C9 -55°; C8-C9-C10-C11 -98°; C9-C10-C11-C12 67°; C10-C11-C12-C13 73°	0.00
2	C6-C7-C8-C9 129°; C8-C9-C10-C11 -98°; C9-C10-C11-C12 67°; C10-C11-C12-C13 -104°	2.13

## CO/C=C/O[Si](C)(C)C

conformer	shape	relative energy (kJ/mol)
1	C1-O2-C3-C4 0°; C3-C4-O5-Si6 -179°; C4-O5-Si6-C7 180°	0.00
2	C1-O2-C3-C4 140°; C3-C4-O5-Si6 132°; C4-O5-Si6-C7 176°	4.41
3	C1-O2-C3-C4 -138°; C3-C4-O5-Si6 173°; C4-O5-Si6-C7 59°	4.74
4	C1-O2-C3-C4 135°; C3-C4-O5-Si6 15°; C4-O5-Si6-C7 172°	6.78